**Enthalpies of homolysis (calculated, gas phase, 298.15 K, some bonds left out, from a machine-learned potential, ±0.5 kcal/mol)**

COC1CCCC1OC

| bond | radicals formed | enthalpy of homolysis (kcal/mol) |
| --- | --- | --- |
| C-O | [CH3] (methyl radical) + COC1CCCC1[O] | 81.1 |
| C-O | C[O] (methoxy radical) + COC1[CH]CCC1 | 85.0 |
| C-H | CO[C]1CCCC1OC + [H] (hydrogen atom) | 94.4 |
| C-H | [CH2]OC1CCCC1OC + [H] (hydrogen atom) | 95.5 |
| C-H | COC1C[CH]CC1OC + [H] (hydrogen atom) | 97.4 |
| C-H | COC1[CH]CCC1OC + [H] (hydrogen atom) | 97.9 |

CS(=O)(=O)c1ccncc1Cc1ccccc1

| bond | radicals formed | enthalpy of homolysis (kcal/mol) |
| --- | --- | --- |
| C-S | [CH3] (methyl radical) + O=[S](=O)c1ccncc1Cc1ccccc1 | 72.8 |
| C-S | C[S](=O)=O + [c]1ccncc1Cc1ccccc1 | 81.9 |
| C-H | CS(=O)(=O)c1ccncc1[CH]c1ccccc1 + [H] (hydrogen atom) | 84.7 |
| C-C | [CH2]c1cnccc1S(C)(=O)=O + [c]1ccccc1 (phenyl radical) | 92.5 |
| C-C | CS(=O)(=O)c1[c]cncc1 + [CH2]c1ccccc1 (benzyl radical) | 94.4 |
| C-H | [CH2]S(=O)(=O)c1ccncc1Cc1ccccc1 + [H] (hydrogen atom) | 104.0 |
| C-H | CS(=O)(=O)c1ccn[c]c1Cc1ccccc1 + [H] (hydrogen atom) | 107.4 |
| C-H | CS(=O)(=O)c1c[c]ncc1Cc1ccccc1 + [H] (hydrogen atom) | 108.2 |
| C-H | CS(=O)(=O)c1ccncc1Cc1c[c]ccc1 + [H] (hydrogen atom) | 112.7 |
| C-H | CS(=O)(=O)c1ccncc1Cc1[c]cccc1 + [H] (hydrogen atom) | 112.7 |
| C-H | CS(=O)(=O)c1ccncc1Cc1cc[c]cc1 + [H] (hydrogen atom) | 113.0 |
| C-H | CS(=O)(=O)c1[c]cncc1Cc1ccccc1 + [H] (hydrogen atom) | 114.7 |

CC(=O)c1nnc[nH]1

| bond | radicals formed | enthalpy of homolysis (kcal/mol) |
| --- | --- | --- |
| C-C | [CH3] (methyl radical) + O=[C]c1nnc[nH]1 | 91.5 |
| C-H | [CH2]C(=O)c1nnc[nH]1 + [H] (hydrogen atom) | 95.7 |
| C-C | C[C]=O (acetyl radical) + [c]1nnc[nH]1 | 107.2 |
| N-H | CC(=O)C1=NN=C[N]1 + [H] (hydrogen atom) | 109.4 |
| C-H | CC(=O)c1nn[c][nH]1 + [H] (hydrogen atom) | 119.4 |

CSCNC(=O)c1cccc(Cl)c1

| bond | radicals formed | enthalpy of homolysis (kcal/mol) |
| --- | --- | --- |
| C-S | C[S] + [CH2]NC(=O)c1cccc(Cl)c1 | 67.2 |
| C-S | [CH3] (methyl radical) + O=C(NC[S])c1cccc(Cl)c1 | 75.2 |
| C-N | [CH2]SC + [NH]C(=O)c1cccc(Cl)c1 | 88.0 |
| C-H | CS[CH]NC(=O)c1cccc(Cl)c1 + [H] (hydrogen atom) | 91.6 |
| C-H | [CH2]SCNC(=O)c1cccc(Cl)c1 + [H] (hydrogen atom) | 94.6 |
| C-Cl | CSCNC(=O)c1c[c]ccc1 + [Cl] (chlorine atom) | 96.6 |
| C-N | CSC[NH] + O=[C]c1cccc(Cl)c1 | 96.9 |
| C-C | CSCN[C]=O + Clc1c[c]ccc1 | 101.0 |
| N-H | CSC[N]C(=O)c1cccc(Cl)c1 + [H] (hydrogen atom) | 105.5 |
| C-H | CSCNC(=O)c1[c]ccc(Cl)c1 + [H] (hydrogen atom) | 111.6 |
| C-H | CSCNC(=O)c1[c]c(Cl)ccc1 + [H] (hydrogen atom) | 112.5 |
| C-H | CSCNC(=O)c1c[c]cc(Cl)c1 + [H] (hydrogen atom) | 113.1 |
| C-H | CSCNC(=O)c1cc[c]c(Cl)c1 + [H] (hydrogen atom) | 114.7 |

CS(=O)(=O)CN=Cc1ccc([N+](=O)[O-])cc1

| bond | radicals formed | enthalpy of homolysis (kcal/mol) |
| --- | --- | --- |
| C-S | C[S](=O)=O + [CH2]N=Cc1ccc([N+](=O)[O-])cc1 | 53.9 |
| C-S | [CH3] (methyl radical) + O=[N+]([O-])c1ccc(C=NC[S](=O)=O)cc1 | 72.9 |
| C-N | [CH2]S(C)(=O)=O + [N]=Cc1ccc([N+](=O)[O-])cc1 | 79.8 |
| C-H | CS(=O)(=O)[CH]N=Cc1ccc([N+](=O)[O-])cc1 + [H] (hydrogen atom) | 86.1 |
| C-H | CS(=O)(=O)CN=[C]c1ccc([N+](=O)[O-])cc1 + [H] (hydrogen atom) | 100.5 |
| C-H | [CH2]S(=O)(=O)CN=Cc1ccc([N+](=O)[O-])cc1 + [H] (hydrogen atom) | 104.7 |
| C-C | [CH]=NCS(C)(=O)=O + O=[N+]([O-])c1cc[c]cc1 | 108.5 |
| C-H | CS(=O)(=O)CN=Cc1[c]cc([N+](=O)[O-])cc1 + [H] (hydrogen atom) | 114.2 |
| C-H | CS(=O)(=O)CN=Cc1c[c]c([N+](=O)[O-])cc1 + [H] (hydrogen atom) | 115.6 |

O=C(CO)CCCO

| bond | radicals formed | enthalpy of homolysis (kcal/mol) |
| --- | --- | --- |
| C-H | O=C([CH]O)CCCO + [H] (hydrogen atom) | 80.6 |
| C-C | O=[C]CCCO + [CH2]O | 82.8 |
| C-C | [CH2]C(=O)CO + [CH2]CO | 85.0 |
| C-C | [CH2]CC(=O)CO + [CH2]O | 87.5 |
| C-C | O=[C]CO + [CH2]CCO | 87.9 |
| C-O | [CH2]C(=O)CCCO + [OH] (hydroxyl radical) | 90.7 |
| C-H | O=C([CH]CCO)CO + [H] (hydrogen atom) | 92.3 |
| C-H | O=C(CO)CC[CH]O + [H] (hydrogen atom) | 95.3 |
| C-O | [CH2]CCC(=O)CO + [OH] (hydroxyl radical) | 95.4 |
| C-H | O=C(CO)C[CH]CO + [H] (hydrogen atom) | 100.3 |
| O-H | [O]CCCC(=O)CO + [H] (hydrogen atom) | 104.9 |
| O-H | [O]CC(=O)CCCO + [H] (hydrogen atom) | 108.2 |

CS(=O)(=O)c1cocc1CN

| bond | radicals formed | enthalpy of homolysis (kcal/mol) |
| --- | --- | --- |
| C-S | [CH3] (methyl radical) + NCc1cocc1[S](=O)=O | 73.9 |
| C-N | [CH2]c1cocc1S(C)(=O)=O + [NH2] (amino radical) | 76.4 |
| C-H | CS(=O)(=O)c1cocc1[CH]N + [H] (hydrogen atom) | 81.7 |
| C-S | C[S](=O)=O + NCc1[c]coc1 | 91.4 |
| N-H | CS(=O)(=O)c1cocc1C[NH] + [H] (hydrogen atom) | 100.4 |
| C-H | [CH2]S(=O)(=O)c1cocc1CN + [H] (hydrogen atom) | 104.3 |
| C-C | CS(=O)(=O)c1[c]coc1 + [CH2]N | 106.9 |
| C-H | CS(=O)(=O)c1co[c]c1CN + [H] (hydrogen atom) | 120.3 |
| C-H | CS(=O)(=O)c1[c]occ1CN + [H] (hydrogen atom) | 121.7 |